Computed geometry and vibrations (isolated molecules, Å, at the energy minimum)

CC(C)CC(O)O, C5H12O2

19
CC(C)CC(O)O C5H12O2
C -0.0083 -0.5572 0.6716
H 0.3954 -2.5899 0.0503
H 0.2869 -2.3852 1.7982
O 0.5665 2.0139 -2.0669
H 1.7254 -1.8394 0.9339
C 0.5448 0.0889 -0.5960
C 0.6398 -1.9205 0.8778
H -1.8306 -1.2755 -0.2504
C -1.5256 -0.6949 0.6231
H 0.2536 0.0855 1.5141
H 0.3102 -0.5345 -1.4620
H 0.0508 3.1741 0.0384
O 0.3607 2.2854 0.2277
H 1.5241 1.9669 -1.9953
C 0.0312 1.4827 -0.8809
H -1.8908 -1.2121 1.5100
H -2.0229 0.2730 0.5783
H -1.0466 1.4866 -1.0490
H 1.6354 0.1520 -0.5230

Harmonic vibrations (cm^-1): 54, 116, 172, 234, 254, 304, 327, 364, 383, 418, 476, 511, 583, 844, 864, 932, 964, 981, 990, 1069, 1099, 1125, 1175, 1206, 1240, 1270, 1314, 1345, 1380, 1392, 1407, 1421, 1432, 1472, 1481, 1495, 1502, 1512, 1520, 3017, 3025, 3028, 3052, 3064, 3081, 3097, 3104, 3110, 3116, 3811, 3834
Zero-point energy: 4.647 eV
Entropy at 298.15 K (vibrations below 60 cm^-1 counted as 60): 377.8 J/(mol K)
Rotational constants (GHz): 4.539, 1.427, 1.339

CP(C)[C@@H](CO)[C@H](O)[C@H](NO)c1nnon1, C7H15N4O4P

31
CP(C)[C@@H](CO)[C@H](O)[C@H](NO)c1nnon1 C7H15N4O4P
C 0.6622 0.0161 0.8086
H -2.4669 -1.4757 -1.9984
O -0.7261 -2.1963 1.5741
H 0.8162 -3.1354 -0.6356
O -0.9290 3.9967 -0.0015
C 1.3475 1.2590 0.2425
C -1.6498 -0.9932 -2.5374
H -2.0647 -0.6166 1.5329
P -0.0486 -1.0975 -1.6478
H -1.9014 0.0532 -2.7057
C -1.5118 -1.2533 0.8389
O 3.2277 2.6167 0.4314
H -1.1368 0.5082 -0.2648
C 0.4798 2.4760 0.3615
H 1.5539 1.0891 -0.8129
H 0.2197 -3.3992 -2.2759
H -2.2345 -1.7705 0.2035
N 0.4787 3.3129 1.4648
H 2.4038 1.6488 1.9060
N -0.3647 2.8825 -0.5354
C -0.5772 -0.3950 -0.0017
N 2.6142 1.4207 0.9387
H 0.1230 -0.5171 2.5763
C 0.0098 -2.9035 -1.3282
H 4.0634 2.2924 0.0895
H -1.3190 -2.7991 2.0260
H -1.5453 -1.4752 -3.5088
O 0.3532 0.3196 2.1603
N -0.3573 4.2192 1.2510
H 1.4033 -0.7876 0.7727
H -0.9232 -3.2960 -0.9244

Harmonic vibrations (cm^-1): 27, 46, 54, 76, 87, 110, 133, 155, 163, 192, 209, 212, 216, 231, 259, 274, 291, 308, 314, 329, 352, 368, 447, 522, 543, 563, 658, 681, 684, 688, 716, 731, 738, 825, 831, 871, 909, 916, 940, 953, 968, 975, 1026, 1045, 1048, 1072, 1079, 1126, 1131, 1188, 1224, 1230, 1234, 1284, 1293, 1321, 1327, 1333, 1338, 1343, 1398, 1405, 1426, 1447, 1460, 1466, 1470, 1476, 1479, 1503, 1530, 1588, 3023, 3026, 3033, 3034, 3046, 3064, 3103, 3111, 3118, 3128, 3137, 3490, 3795, 3837, 3853
Zero-point energy: 6.674 eV
Entropy at 298.15 K (vibrations below 60 cm^-1 counted as 60): 567.9 J/(mol K)
Rotational constants (GHz): 0.693, 0.307, 0.290

COc1ccc(/C=C(/C2CC2)P(C)C)cc1, C14H19OP

35
COc1ccc(/C=C(/C2CC2)P(C)C)cc1 C14H19OP
H -2.0749 1.1205 0.6416
H -2.6470 -2.1399 3.7762
H 2.9959 -0.4244 1.4826
C 0.7867 1.1734 -3.2490
H 0.2836 3.2322 -2.9806
C 0.2183 2.2423 -2.5526
C -0.4865 0.7395 -0.7808
C -0.7941 -0.2517 1.5321
H 2.7704 -0.0547 -4.5509
C 0.0629 -0.3167 -1.5027
C 1.9865 0.4231 -5.1411
H -0.8541 2.8569 -0.8138
H 1.0326 -0.4366 3.8765
H 0.2774 -2.0467 3.8261
C -1.6991 -0.4229 2.7064
C -3.1912 -0.3450 2.5672
C -1.1639 0.5435 0.5101
C 2.0313 0.0033 1.2076
H 2.0010 -1.8728 3.5046
H 1.2466 -0.3244 -5.4326
C 0.7010 -0.1131 -2.7249
H 2.0564 0.2533 0.1502
H 1.1116 -0.9605 -3.2518
C 1.0267 -1.4028 3.3708
P 0.7405 -1.2617 1.5593
H 2.4217 0.8666 -6.0302
H -3.7473 0.0975 3.3797
C -2.5336 -1.6766 2.8078
H -1.3027 -0.0720 3.6503
H 1.8645 0.9120 1.7862
H -0.0038 -1.3227 -1.1092
H -2.4878 -2.3585 1.9715
C -0.4154 2.0212 -1.3438
O 1.3871 1.4867 -4.4278
H -3.6010 -0.1683 1.5849

Harmonic vibrations (cm^-1): 22, 42, 52, 71, 79, 105, 146, 168, 180, 199, 217, 239, 254, 256, 270, 281, 310, 379, 395, 419, 435, 503, 530, 560, 589, 617, 654, 694, 723, 734, 772, 795, 826, 832, 835, 838, 849, 876, 890, 905, 921, 945, 962, 970, 979, 1030, 1046, 1052, 1081, 1083, 1127, 1137, 1147, 1183, 1197, 1204, 1213, 1227, 1244, 1287, 1312, 1317, 1329, 1336, 1354, 1396, 1446, 1464, 1469, 1470, 1478, 1480, 1486, 1506, 1510, 1518, 1550, 1618, 1651, 1662, 3021, 3029, 3032, 3089, 3114, 3116, 3128, 3136, 3141, 3146, 3150, 3156, 3158, 3175, 3178, 3204, 3218, 3230, 3244
Zero-point energy: 8.034 eV
Entropy at 298.15 K (vibrations below 60 cm^-1 counted as 60): 554.8 J/(mol K)
Rotational constants (GHz): 0.964, 0.235, 0.209